Conformers, calculated (isolated molecules, atoms numbered as in the SMILES, hydrogens last, from a machine-learned potential, ±0.4 kJ/mol)

N#C[C@H](NO)O[C@@H]1CC[C@@H]1C=O

conformer: shape | energy above the lowest (kJ/mol)
- 1: C2-C3-N4-O5 154°; C3-N4-O5-H15 105°; C2-C3-O6-C7 64°; C3-O6-C7-C8 -161°; C9-C10-C11-O12 163°; hydrogen bond O5-H···O12 1.88 Å | 0.00
- 2: C2-C3-N4-O5 161°; C3-N4-O5-H15 93°; C2-C3-O6-C7 58°; C3-O6-C7-C8 -124°; C9-C10-C11-O12 -146°; hydrogen bond O5-H···O12 1.89 Å | 12.68
- 3: C2-C3-N4-O5 -62°; C3-N4-O5-H15 122°; C2-C3-O6-C7 -58°; C3-O6-C7-C8 -162°; C9-C10-C11-O12 2° | 17.46
- 4: C2-C3-N4-O5 179°; C3-N4-O5-H15 60°; C2-C3-O6-C7 51°; C3-O6-C7-C8 -115°; C9-C10-C11-O12 -140°; hydrogen bond O5-H···O12 1.92 Å | 21.07
- 5: C2-C3-N4-O5 -64°; C3-N4-O5-H15 122°; C2-C3-O6-C7 40°; C3-O6-C7-C8 -95°; C9-C10-C11-O12 136° | 21.13

C[S@](=O)C/N=C/N

- 1: C1-S2-C4-N5 57°; S2-C4-N5-C6 81°; N5-C6-N7-H14 161° | 0.00
- 2: C1-S2-C4-N5 55°; S2-C4-N5-C6 79°; N5-C6-N7-H14 -163° | 1.49
- 3: C1-S2-C4-N5 178°; S2-C4-N5-C6 -86°; N5-C6-N7-H14 -160° | 5.99
- 4: C1-S2-C4-N5 -63°; S2-C4-N5-C6 -104°; N5-C6-N7-H14 13° | 7.65

C[S@](=O)C/N=C\N

- 1: C1-S2-C4-N5 40°; S2-C4-N5-C6 75°; N5-C6-N7-H14 -29°; hydrogen bond N7-H···O3 1.85 Å | 0.00
- 2: C1-S2-C4-N5 -171°; S2-C4-N5-C6 -78°; N5-C6-N7-H14 30°; hydrogen bond N7-H···O3 1.91 Å | 5.20
- 3: C1-S2-C4-N5 -66°; S2-C4-N5-C6 -81°; N5-C6-N7-H14 23° | 19.18
- 4: C1-S2-C4-N5 -64°; S2-C4-N5-C6 -178°; N5-C6-N7-H14 167° | 20.00